Calculated conformers (isolated molecules, atoms numbered as in the SMILES, hydrogens last, ±0.1 kcal/mol):

COCN[C@@H](C(=O)O)S(C)(=O)=O:

| conformer | shape | ΔE (kcal/mol) |
| --- | --- | --- |
| 1 | C1-O2-C3-N4 174°; O2-C3-N4-C5 -57°; C3-N4-C5-C6 142°; N4-C5-C6-O7 -11°; C5-C6-O8-H20 -11°; hydrogen bond N4-H···O7 2.12 Å; hydrogen bond O8-H···O11 1.82 Å | 0.00 |
| 2 | C1-O2-C3-N4 174°; O2-C3-N4-C5 -62°; C3-N4-C5-C6 135°; N4-C5-C6-O7 26°; C5-C6-O8-H20 -177° | 2.58 |
| 3 | C1-O2-C3-N4 -153°; O2-C3-N4-C5 79°; C3-N4-C5-C6 -81°; N4-C5-C6-O7 -163°; C5-C6-O8-H20 8°; hydrogen bond O8-H···O2 1.67 Å | 3.30 |
| 4 | C1-O2-C3-N4 -174°; O2-C3-N4-C5 -149°; C3-N4-C5-C6 151°; N4-C5-C6-O7 168°; C5-C6-O8-H20 1°; hydrogen bond O8-H···N4 1.94 Å | 4.82 |
| 5 | C1-O2-C3-N4 174°; O2-C3-N4-C5 -59°; C3-N4-C5-C6 109°; N4-C5-C6-O7 113°; C5-C6-O8-H20 3°; hydrogen bond O8-H···O2 1.84 Å | 5.43 |

COCN[C@@H](C(=O)O)[Si](C)(C)C:

| conformer | shape | ΔE (kcal/mol) |
| --- | --- | --- |
| 1 | C1-O2-C3-N4 -177°; O2-C3-N4-C5 64°; C3-N4-C5-C6 93°; N4-C5-C6-O7 -166°; C5-C6-O8-H20 -4°; hydrogen bond O8-H···N4 1.93 Å | 0.00 |
| 2 | C1-O2-C3-N4 -81°; O2-C3-N4-C5 -59°; C3-N4-C5-C6 73°; N4-C5-C6-O7 -147°; C5-C6-O8-H20 177° | 1.24 |
| 3 | C1-O2-C3-N4 172°; O2-C3-N4-C5 -59°; C3-N4-C5-C6 73°; N4-C5-C6-O7 -143°; C5-C6-O8-H20 179° | 1.56 |
| 4 | C1-O2-C3-N4 71°; O2-C3-N4-C5 -174°; C3-N4-C5-C6 89°; N4-C5-C6-O7 -164°; C5-C6-O8-H20 -4°; hydrogen bond O8-H···N4 1.91 Å | 1.61 |
| 5 | C1-O2-C3-N4 -176°; O2-C3-N4-C5 62°; C3-N4-C5-C6 74°; N4-C5-C6-O7 -164°; C5-C6-O8-H20 177° | 2.72 |